## Enthalpies of isomers, computed (gas phase, 298.15 K, ±1 kJ/mol)

### C7H7F3O4

isomer	ΔH relative to the lowest isomer listed (kJ/mol)
C=C(CO/C=C/OC(F)(F)F)C(=O)O	0.7
C=C(CO/C=C\OC(F)(F)F)C(=O)O	0.0

### C10H18O

isomer	ΔH relative to the lowest isomer listed (kJ/mol)
CC(C)[C@H]1C[C@H](C2CC2)CO1	0.4
CC(C)[C@H]1C[C@@H](C2CC2)CO1	0.0

### C12H10BrF3

isomer	ΔH relative to the lowest isomer listed (kJ/mol)
FC(F)(F)c1ccc(/C(=C\Br)C2CC2)cc1	3.2
FC(F)(F)c1ccc(/C(=C/Br)C2CC2)cc1	0.0